Computed electron affinities of radicals (isolated molecules, 298.15 K, ±2 kJ/mol)

radical,anion,electron affinity (kJ/mol)
Cc1ccccc1C[NH],Cc1ccccc1C[NH-],103
C=NCc1ccc([NH])cc1,C=NCc1ccc([NH-])cc1,162
[NH]c1nc(C(F)(F)F)cs1,[NH-]c1nc(C(F)(F)F)cs1,253